**Conformers of C[C@@]1(C[C@H](Cn2ccnn2)S(N)(=O)=O)CS1 (computed, gas phase, atoms numbered as in the SMILES, hydrogens last, ±0.004 eV)**

conformer: shape | relative energy (eV)
1: C1-C2-C3-C4 -55°; C2-C3-C4-C5 -70°; C3-C4-C5-N6 -70°; C4-C5-N6-C7 83°; C3-C4-S11-N12 171°; hydrogen bond N12-H···N10 2.21 Å | 0.000
2: C1-C2-C3-C4 54°; C2-C3-C4-C5 -172°; C3-C4-C5-N6 -70°; C4-C5-N6-C7 80°; C3-C4-S11-N12 167°; hydrogen bond N12-H···N10 2.22 Å | 0.034
3: C1-C2-C3-C4 -70°; C2-C3-C4-C5 -121°; C3-C4-C5-N6 -176°; C4-C5-N6-C7 -77°; C3-C4-S11-N12 78°; hydrogen bond N12-H···N10 2.23 Å | 0.063
4: C1-C2-C3-C4 -57°; C2-C3-C4-C5 -65°; C3-C4-C5-N6 92°; C4-C5-N6-C7 -138°; C3-C4-S11-N12 -173° | 0.078
5: C1-C2-C3-C4 -149°; C2-C3-C4-C5 -74°; C3-C4-C5-N6 -55°; C4-C5-N6-C7 -87°; C3-C4-S11-N12 -71° | 0.097